Reaction energies, calculated (gas phase, 298.15 K, machine-learned potential, ±2 kJ/mol)

reaction	ΔH (kJ/mol)
Nc1nc(F)co1 + chlorine (ClCl) → Nc1nc(F)c(Cl)o1 + hydrogen chloride (Cl)	-99.0
Nc1nc(F)co1 + nitric acid (O[N+](=O)[O-]) → Nc1nc(F)c([N+](=O)[O-])o1 + water (O)	-95.2
N#CC=C=CCC1CC1 + chlorine (ClCl) → N#CC=C=CC(Cl)C1CC1 + hydrogen chloride (Cl)	-123.6
N#CC=C=CCC1CC1 + hydrogen ([H][H]) → CC(C)CC=C=CC#N	-159.1
N#CC=C=CCC1CC1 + methane (C) → C=C=CCC1CC1 + acetonitrile (CC#N)	7.8
N#CC=C=CCC1CC1 + hydrogen ([H][H]) → N#CC=CCCC1CC1	-176.7